# Vibrations of COc1ccc(/C(=C/C#N)C2CC2)cc1, C13H13NO, computed (gas phase, harmonic)

Vibrational wavenumbers, cm⁻¹: 42, 48, 73, 91, 105, 130, 166, 208, 243, 253, 262, 327, 345, 415, 424, 445, 489, 505, 535, 601, 621, 644, 735, 740, 793, 811, 822, 828, 840, 861, 897, 956, 964, 978, 982, 1029, 1054, 1066, 1081, 1088, 1125, 1130, 1136, 1183, 1200, 1202, 1214, 1226, 1278, 1295, 1315, 1339, 1348, 1419, 1456, 1474, 1480, 1507, 1516, 1517, 1555, 1616, 1648, 1658, 2266, 3025, 3095, 3143, 3146, 3157, 3163, 3187, 3198, 3201, 3210, 3223, 3232, 3250
Zero-point energy: 597 kJ/mol
Entropy at 298.15 K (vibrations below 60 cm^-1 counted as 60): 494.3 J/(mol K)
Rotational constants (GHz): 1.535, 0.289, 0.254